## Bond dissociation enthalpy by substituent (computed, isolated molecules, 298.15 K, from a machine-learned potential, ±2 kJ/mol)

substituent: molecule | product | bond dissociation enthalpy (kJ/mol)
H: COCC(C)F | C[CH]COC + [F] | 480.4
4-methylphenyl: COCC(F)Cc1ccc(C)cc1 | COC[CH]Cc1ccc(C)cc1 + [F] | 480.5
hydroxy: COCC(F)CO | COC[CH]CO + [F] | 477.7
carboxymethyl: COCC(F)CCC(=O)O | COC[CH]CCC(=O)O + [F] | 480.5
2-furyl: COCC(F)Cc1ccco1 | COC[CH]Cc1ccco1 + [F] | 478.5
methyl: CCC(F)COC | CC[CH]COC + [F] | 481.3

acetamido: CC(=O)NCNC(=O)OCNC(C)=O | CC(=O)NCN[C]=O + CC(=O)NC[O] | 424.2
methyl: CCOC(=O)NCNC(C)=O | CC[O] + CC(=O)NCN[C]=O | 420.2
H: COC(=O)NCNC(C)=O | C[O] + CC(=O)NCN[C]=O | 419.9
bromo: CC(=O)NCNC(=O)OCBr | CC(=O)NCN[C]=O + [O]CBr | 407.8
ethynyl: C#CCOC(=O)NCNC(C)=O | C#CC[O] + CC(=O)NCN[C]=O | 419.5
benzyl: CC(=O)NCNC(=O)OCCc1ccccc1 | CC(=O)NCN[C]=O + [O]CCc1ccccc1 | 421.5
tert-butyl: CC(=O)NCNC(=O)OCC(C)(C)C | CC(=O)NCN[C]=O + CC(C)(C)C[O] | 417.9
acetyl: CC(=O)COC(=O)NCNC(C)=O | CC(=O)C[O] + CC(=O)NCN[C]=O | 421.5

H: CC(=O)OC(C)CC#N | C[C]=O + CC([O])CC#N | 423.3
allyl: C=CCCC(CC#N)OC(C)=O | C=CCCC([O])CC#N + C[C]=O | 420.7
methoxymethyl: COCCC(CC#N)OC(C)=O | COCCC([O])CC#N + C[C]=O | 421.5
methoxycarbonyl: COC(=O)CC(CC#N)OC(C)=O | COC(=O)CC([O])CC#N + C[C]=O | 424.5
dimethylamino: CC(=O)OC(CC#N)CN(C)C | C[C]=O + CN(C)CC([O])CC#N | 405.3
methylsulfonyl: CC(=O)OC(CC#N)CS(C)(=O)=O | C[C]=O + CS(=O)(=O)CC([O])CC#N | 426.3
4-aminophenyl: CC(=O)OC(CC#N)Cc1ccc(N)cc1 | C[C]=O + N#CCC([O])Cc1ccc(N)cc1 | 422.7